**Molecules in contact, calculated (gas phase, best geometry found, against the relaxed molecules far apart, machine-learned potential, ±0.1 kcal/mol)**

pair	interaction energy (kcal/mol)	closest contact
[SiH3]CP with N#Cc1ccccc1	-3.8	H···H 2.84 Å